## Computed enthalpies of homolysis (isolated molecules, 298.15 K, some bonds left out, machine-learned potential, ±0.03 eV)

### CN(C)c1cccc(B(O)O)c1N(C)CP(C)C1CCCC1

| bond | radicals formed | enthalpy of homolysis (eV) |
| --- | --- | --- |
| C-N | [CH3] (methyl radical) + C[N]c1cccc(B(O)O)c1N(C)CP(C)C1CCCC1 | 2.811 |
| C-N | C[N]C + CN(CP(C)C1CCCC1)c1[c]cccc1B(O)O | 3.851 |
| C-B | CN(C)c1ccc[c]c1N(C)CP(C)C1CCCC1 + O[B]O | 4.913 |
| B-O | CN(C)c1cccc([B]O)c1N(C)CP(C)C1CCCC1 + [OH] (hydroxyl radical) | 6.328 |
| C-N | CN(C)c1[c]c(B(O)O)ccc1 + C[N]CP(C)C1CCCC1 | 3.711 |
| C-N | CN(C)c1cccc(B(O)O)c1[N]CP(C)C1CCCC1 + [CH3] (methyl radical) | 2.768 |
| C-N | C[N]c1c(B(O)O)cccc1N(C)C + [CH2]P(C)C1CCCC1 | 2.435 |
| C-P | [CH2]N(C)c1c(B(O)O)cccc1N(C)C + C[P]C1CCCC1 | 2.659 |
| C-P | CN(C)c1cccc(B(O)O)c1N(C)C[P]C1CCCC1 + [CH3] (methyl radical) | 3.245 |
| C-P | C[P]CN(C)c1c(B(O)O)cccc1N(C)C + [CH]1CCCC1 | 2.962 |
| C-H | [CH2]N(C)c1cccc(B(O)O)c1N(C)CP(C)C1CCCC1 + [H] (hydrogen atom) | 3.976 |
| C-H | CN(C)c1[c]ccc(B(O)O)c1N(C)CP(C)C1CCCC1 + [H] (hydrogen atom) | 4.820 |
| C-H | CN(C)c1c[c]cc(B(O)O)c1N(C)CP(C)C1CCCC1 + [H] (hydrogen atom) | 4.870 |
| C-H | CN(C)c1cc[c]c(B(O)O)c1N(C)CP(C)C1CCCC1 + [H] (hydrogen atom) | 4.736 |
| O-H | CN(C)c1cccc(B([O])O)c1N(C)CP(C)C1CCCC1 + [H] (hydrogen atom) | 4.879 |
| C-H | [CH2]N(CP(C)C1CCCC1)c1c(B(O)O)cccc1N(C)C + [H] (hydrogen atom) | 3.945 |
| C-H | CN(C)c1cccc(B(O)O)c1N(C)[CH]P(C)C1CCCC1 + [H] (hydrogen atom) | 3.642 |
| C-H | [CH2]P(CN(C)c1c(B(O)O)cccc1N(C)C)C1CCCC1 + [H] (hydrogen atom) | 4.222 |
| C-H | CN(C)c1cccc(B(O)O)c1N(C)CP(C)[C]1CCCC1 + [H] (hydrogen atom) | 3.919 |
| C-H | CN(C)c1cccc(B(O)O)c1N(C)CP(C)C1[CH]CCC1 + [H] (hydrogen atom) | 4.081 |
| C-H | CN(C)c1cccc(B(O)O)c1N(C)CP(C)C1C[CH]CC1 + [H] (hydrogen atom) | 4.168 |

### CSN1CCOC(F)C1

| bond | radicals formed | enthalpy of homolysis (eV) |
| --- | --- | --- |
| C-S | [CH3] (methyl radical) + FC1CN([S])CCO1 | 2.515 |
| N-S | C[S] + FC1C[N]CCO1 | 2.643 |
| C-F | CSN1C[CH]OCC1 + [F] (fluorine atom) | 5.069 |
| C-H | [CH2]SN1CCOC(F)C1 + [H] (hydrogen atom) | 4.087 |
| C-H | CSN1[CH]COC(F)C1 + [H] (hydrogen atom) | 4.074 |
| C-H | CSN1C[CH]OC(F)C1 + [H] (hydrogen atom) | 4.273 |
| C-H | CSN1CCO[C](F)C1 + [H] (hydrogen atom) | 4.271 |

### COc1ccc(-c2cccc(C)c2)cc1

| bond | radicals formed | enthalpy of homolysis (eV) |
| --- | --- | --- |
| C-O | [CH3] (methyl radical) + Cc1cccc(-c2ccc([O])cc2)c1 | 2.722 |
| C-O | C[O] (methoxy radical) + Cc1cccc(-c2cc[c]cc2)c1 | 4.420 |
| C-C | COc1cc[c]cc1 + Cc1c[c]ccc1 | 5.152 |
| C-C | COc1ccc(-c2c[c]ccc2)cc1 + [CH3] (methyl radical) | 4.469 |
| C-H | [CH2]Oc1ccc(-c2cccc(C)c2)cc1 + [H] (hydrogen atom) | 4.227 |
| C-H | COc1[c]cc(-c2cccc(C)c2)cc1 + [H] (hydrogen atom) | 4.876 |
| C-H | COc1c[c]c(-c2cccc(C)c2)cc1 + [H] (hydrogen atom) | 4.870 |
| C-H | COc1ccc(-c2[c]ccc(C)c2)cc1 + [H] (hydrogen atom) | 4.889 |
| C-H | COc1ccc(-c2c[c]cc(C)c2)cc1 + [H] (hydrogen atom) | 4.874 |
| C-H | COc1ccc(-c2cc[c]c(C)c2)cc1 + [H] (hydrogen atom) | 4.892 |
| C-H | [CH2]c1cccc(-c2ccc(OC)cc2)c1 + [H] (hydrogen atom) | 3.886 |
| C-H | COc1ccc(-c2[c]c(C)ccc2)cc1 + [H] (hydrogen atom) | 4.870 |

### CS(=O)(=O)c1c[nH]c2cc(Cl)ccc12

| bond | radicals formed | enthalpy of homolysis (eV) |
| --- | --- | --- |
| C-S | [CH3] (methyl radical) + O=[S](=O)c1c[nH]c2cc(Cl)ccc12 | 3.143 |
| C-S | C[S](=O)=O + Clc1ccc2[c]c[nH]c2c1 | 3.978 |
| C-Cl | CS(=O)(=O)c1c[nH]c2c[c]ccc12 + [Cl] (chlorine atom) | 4.200 |
| C-H | [CH2]S(=O)(=O)c1c[nH]c2cc(Cl)ccc12 + [H] (hydrogen atom) | 4.510 |
| C-H | CS(=O)(=O)c1[c][nH]c2cc(Cl)ccc12 + [H] (hydrogen atom) | 5.274 |
| N-H | CS(=O)(=O)C1=C[N]c2cc(Cl)ccc21 + [H] (hydrogen atom) | 4.163 |
| C-H | CS(=O)(=O)c1c[nH]c2[c]c(Cl)ccc12 + [H] (hydrogen atom) | 5.012 |
| C-H | CS(=O)(=O)c1c[nH]c2cc(Cl)[c]cc12 + [H] (hydrogen atom) | 4.984 |
| C-H | CS(=O)(=O)c1c[nH]c2cc(Cl)c[c]c12 + [H] (hydrogen atom) | 4.977 |

### SC1CCN(S)CC1

| bond | radicals formed | enthalpy of homolysis (eV) |
| --- | --- | --- |
| C-S | [SH] (sulfanyl radical) + SN1CC[CH]CC1 | 3.250 |
| N-S | SC1CC[N]CC1 + [SH] (sulfanyl radical) | 2.747 |
| S-H | [S]C1CCN(S)CC1 + [H] (hydrogen atom) | 3.808 |
| C-H | S[C]1CCN(S)CC1 + [H] (hydrogen atom) | 4.056 |
| C-H | SC1[CH]CN(S)CC1 + [H] (hydrogen atom) | 4.375 |
| C-H | SC1C[CH]N(S)CC1 + [H] (hydrogen atom) | 4.063 |
| S-H | [S]N1CCC(S)CC1 + [H] (hydrogen atom) | 3.066 |

### CCCC(=O)c1cccc(-c2ccccc2)c1

| bond | radicals formed | enthalpy of homolysis (eV) |
| --- | --- | --- |
| C-C | [CH3] (methyl radical) + [CH2]CC(=O)c1cccc(-c2ccccc2)c1 | 3.885 |
| C-C | [CH2]C (ethyl radical) + [CH2]C(=O)c1cccc(-c2ccccc2)c1 | 3.627 |
| C-C | [CH2]CC + O=[C]c1cccc(-c2ccccc2)c1 | 3.659 |
| C-C | CCC[C]=O + [c]1cccc(-c2ccccc2)c1 | 4.244 |
| C-C | CCCC(=O)c1c[c]ccc1 + [c]1ccccc1 (phenyl radical) | 5.119 |
| C-H | [CH2]CCC(=O)c1cccc(-c2ccccc2)c1 + [H] (hydrogen atom) | 4.398 |
| C-H | C[CH]CC(=O)c1cccc(-c2ccccc2)c1 + [H] (hydrogen atom) | 4.282 |
| C-H | CC[CH]C(=O)c1cccc(-c2ccccc2)c1 + [H] (hydrogen atom) | 3.988 |
| C-H | CCCC(=O)c1[c]ccc(-c2ccccc2)c1 + [H] (hydrogen atom) | 4.860 |
| C-H | CCCC(=O)c1c[c]cc(-c2ccccc2)c1 + [H] (hydrogen atom) | 4.884 |
| C-H | CCCC(=O)c1cc[c]c(-c2ccccc2)c1 + [H] (hydrogen atom) | 4.884 |
| C-H | CCCC(=O)c1cccc(-c2[c]cccc2)c1 + [H] (hydrogen atom) | 4.874 |
| C-H | CCCC(=O)c1cccc(-c2c[c]ccc2)c1 + [H] (hydrogen atom) | 4.885 |
| C-H | CCCC(=O)c1cccc(-c2cc[c]cc2)c1 + [H] (hydrogen atom) | 4.901 |
| C-H | CCCC(=O)c1[c]c(-c2ccccc2)ccc1 + [H] (hydrogen atom) | 4.836 |

### COC(=O)C(C)CC=O

| bond | radicals formed | enthalpy of homolysis (eV) |
| --- | --- | --- |
| C-O | [CH3] (methyl radical) + CC(CC=O)C([O])=O | 3.832 |
| C-O | C[O] (methoxy radical) + CC([C]=O)CC=O | 4.387 |
| C-C | CO[C]=O + C[CH]CC=O | 4.030 |
| C-C | COC(=O)[CH]CC=O + [CH3] (methyl radical) | 3.662 |
| C-C | C[CH]C(=O)OC + [CH2]C=O | 3.310 |
| C-C | [CH2]C(C)C(=O)OC + [CH]=O (formyl radical) | 3.691 |
| C-H | [CH2]OC(=O)C(C)CC=O + [H] (hydrogen atom) | 4.320 |
| C-H | COC(=O)[C](C)CC=O + [H] (hydrogen atom) | 3.982 |
| C-H | [CH2]C(CC=O)C(=O)OC + [H] (hydrogen atom) | 4.430 |
| C-H | COC(=O)C(C)[CH]C=O + [H] (hydrogen atom) | 4.003 |
| C-H | COC(=O)C(C)C[C]=O + [H] (hydrogen atom) | 3.903 |